Heats of reaction, computed (gas phase, 298.15 K, machine-learned potential, ±3 kJ/mol)

reaction: type | reaction enthalpy (kJ/mol) | Gibbs energy of reaction (kJ/mol)
C=CC(NC(C)=O)OCC(Br)CBr ⇌ C=CCOC(C=C)NC(C)=O + bromine (BrBr): reverse of the addition of bromine to the C=C bond | 124.1 | 74.5
C=CCOC(C=C)NC(=O)CCl + hydrogen chloride (Cl) ⇌ C=CCOC(C=C)NC(C)=O + chlorine (ClCl): reverse of the chlorination of a saturated carbon | 108.8 | 104.9
Cc1cc([N+](=O)[O-])cc(S(=O)(=O)NCC(C)(C)C)c1 + water (O) ⇌ Cc1cccc(S(=O)(=O)NCC(C)(C)C)c1 + nitric acid (O[N+](=O)[O-]): reverse of the nitration of the aromatic ring with nitric acid | 121.3 | 114.6
Cc1cc(S(=O)(=O)NCC(C)(C)C)ccc1Cl + hydrogen chloride (Cl) ⇌ Cc1cccc(S(=O)(=O)NCC(C)(C)C)c1 + chlorine (ClCl): reverse of the chlorination of the aromatic ring | 124.7 | 119.7
ONC12CCCCC1CSC(Cl)C2 + hydrogen chloride (Cl) ⇌ ONC12CCCCC1CSCC2 + chlorine (ClCl): reverse of the chlorination of a saturated carbon | 119.3 | 114.7
O=S1CCC2(NO)CCCCC2C1 + water (O) ⇌ ONC12CCCCC1CSCC2 + hydrogen peroxide (OO): reverse of the oxidation of the sulfur atom with hydrogen peroxide | 218.8 | 211.8
CS(=O)(=O)OC(Cl)Cl + hydrogen chloride (Cl) ⇌ CS(=O)(=O)OCCl + chlorine (ClCl): reverse of the chlorination of a saturated carbon | 105.9 | 101.1
O=S(=O)(CCl)OCCl + hydrogen chloride (Cl) ⇌ CS(=O)(=O)OCCl + chlorine (ClCl): reverse of the chlorination of a saturated carbon | 94.6 | 90.2
CC(C)(C)C=CC(CO)c1ccc(N)cc1 ⇌ CC(C)(C)C=CC(C=O)c1ccc(N)cc1 + hydrogen ([H][H]): reverse of the hydrogenation of the C=O bond | 77.3 | 39.1
CC(C)(C)C=CC(C=O)c1ccc(N)c(Cl)c1 + hydrogen chloride (Cl) ⇌ CC(C)(C)C=CC(C=O)c1ccc(N)cc1 + chlorine (ClCl): reverse of the chlorination of the aromatic ring | 127.5 | 123.6
OCC1(SCCl)CC1 + hydrogen chloride (Cl) ⇌ CSC1(CO)CC1 + chlorine (ClCl): reverse of the chlorination of a saturated carbon | 111.2 | 107.1
CS(=O)C1(CO)CC1 + water (O) ⇌ CSC1(CO)CC1 + hydrogen peroxide (OO): reverse of the oxidation of the sulfur atom with hydrogen peroxide | 221.4 | 213.4
propane (CCC) + O=COCCc1ccccc1 ⇌ CCC(=O)OCCc1ccccc1 + methane (C): reverse of the exchange of groups with methane | -42.1 | -35.9
CCC(=O)OCCc1cccc(Cl)c1 + hydrogen chloride (Cl) ⇌ CCC(=O)OCCc1ccccc1 + chlorine (ClCl): reverse of the chlorination of the aromatic ring | 123.6 | 120.5
CCCCC(O)CC1CC1 ⇌ CCCC=CCC1CC1 + water (O): reverse of the addition of water to the C=C bond | 39.7 | -9.8
C=CCCC + ethylcyclopropane (CCC1CC1) ⇌ CCCC=CCC1CC1 + methane (C): reverse of the exchange of groups with methane | -20.6 | -12.6
acetic acid (CC(=O)O) + NCOC(=O)C(N)Br ⇌ CC(=O)NCOC(=O)C(N)Br + water (O): reverse of the hydrolysis of the C(=O)-N bond | -16.0 | -7.5
CC(=O)NCOC(=O)C(N)N + hydrogen bromide (Br) ⇌ CC(=O)NCOC(=O)C(N)Br + ammonia (N): reverse of the exchange of bromine for amino | -17.8 | -18.5
OCCOB(O)C1CCC(CCCl)NC1 + hydrogen chloride (Cl) ⇌ CCC1CCC(B(O)OCCO)CN1 + chlorine (ClCl): reverse of the chlorination of a saturated carbon | 112.8 | 115.3
C=COB(O)C1CCC(CC)NC1 + water (O) ⇌ CCC1CCC(B(O)OCCO)CN1: reverse of the loss of water | -46.5 | 8.6
CC(F)(F)F + CNC(=O)CP(=O)(O)O ⇌ O=C(CP(=O)(O)O)NCC(F)(F)F + methane (C): reverse of the exchange of groups with methane | 2.4 | 12.7
CCNC(=O)CP(=O)(O)O + fluoroform (FC(F)F) ⇌ O=C(CP(=O)(O)O)NCC(F)(F)F + methane (C): reverse of the exchange of groups with methane | -23.1 | -14.9